Calculated positions (Å), relaxed molecules. Atoms in the order of the SMILES, hydrogens last

C1: at (-0.535, -2.839, -0.312)
O2: at (-0.702, -1.516, -0.844)
P3: at (0.185, -0.360, -0.246)
O4: at (1.628, -0.567, -0.218)
C5: at (-0.403, 0.975, -1.310)
C6: at (0.268, 2.303, -1.091)
F7: at (-0.341, 3.261, -1.803)
F8: at (0.216, 2.682, 0.196)
F9: at (1.547, 2.294, -1.452)
O10: at (-0.470, -0.120, 1.171)
C11: at (0.321, 0.323, 2.288)
H12: at (-0.934, -2.883, 0.700)
H13: at (-1.094, -3.503, -0.961)
H14: at (0.518, -3.112, -0.312)
H15: at (-0.236, 0.679, -2.344)
H16: at (-1.473, 1.101, -1.152)
H17: at (0.193, 1.395, 2.407)
H18: at (-0.054, -0.199, 3.162)
H19: at (1.368, 0.084, 2.122)

Bonds of each atom but hydrogen, with their lengths:
C1: O2 1.436, H12 1.089, H13 1.084, H14 1.088
O2: C1 1.436, P3 1.575
P3: O2 1.575, O4 1.458, C5 1.806, O10 1.579
O4: P3 1.458
C5: P3 1.806, C6 1.504, H15 1.088, H16 1.089
C6: C5 1.504, F7 1.340, F8 1.343, F9 1.329
F7: C6 1.340
F8: C6 1.343
F9: C6 1.329
O10: P3 1.579, C11 1.439
C11: O10 1.439, H17 1.086, H18 1.085, H19 1.087

Double bond: P3=O4

SMILES: COP(=O)(CC(F)(F)F)OC

C1: at (2.034, -2.830, 1.794)
C2: at (1.975, -1.497, 1.709)
C3: at (2.863, -0.640, 2.435)
C4: at (3.584, 0.132, 3.022)
C5: at (4.471, 1.040, 3.741)
C6: at (0.981, -0.765, 0.852)
O7: at (0.157, -1.690, 0.183)
C8: at (-0.794, -1.160, -0.634)
C9: at (-1.032, 0.132, -0.873)
C10: at (-2.106, 0.654, -1.795)
C11: at (-1.439, 1.496, -2.887)
C12: at (-3.049, 1.549, -0.987)
C13: at (-2.914, -0.462, -2.449)
H14: at (1.348, -3.444, 1.232)
H15: at (2.768, -3.304, 2.426)
H16: at (4.658, 0.677, 4.749)
H17: at (4.030, 2.033, 3.813)
H18: at (5.427, 1.131, 3.229)
H19: at (0.376, -0.102, 1.479)
H20: at (1.514, -0.138, 0.129)
H21: at (-1.366, -1.952, -1.092)
H22: at (-0.431, 0.894, -0.390)
H23: at (-2.192, 1.937, -3.543)
H24: at (-0.770, 0.885, -3.491)
H25: at (-0.857, 2.307, -2.449)
H26: at (-3.550, 0.977, -0.206)
H27: at (-3.809, 1.989, -1.635)
H28: at (-2.499, 2.362, -0.511)
H29: at (-2.280, -1.110, -3.054)
H30: at (-3.673, -0.030, -3.103)
H31: at (-3.423, -1.073, -1.703)

Bonds of each atom but hydrogen, with their lengths:
C1: C2 1.337, H14 1.079, H15 1.078
C2: C1 1.337, C3 1.432, C6 1.503
C3: C2 1.432, C4 1.208
C4: C3 1.208, C5 1.459
C5: C4 1.459, H16 1.088, H17 1.089, H18 1.088
C6: C2 1.503, O7 1.408, H19 1.095, H20 1.095
O7: C6 1.408, C8 1.361
C8: O7 1.361, C9 1.335, H21 1.079
C9: C8 1.335, C10 1.509, H22 1.084
C10: C9 1.509, C11 1.532, C12 1.531, C13 1.525
C11: C10 1.532, H23 1.092, H24 1.089, H25 1.090
C12: C10 1.531, H26 1.090, H27 1.091, H28 1.091
C13: C10 1.525, H29 1.090, H30 1.091, H31 1.090

Double bonds: C1=C2, C8=C9
Triple bond: C3#C4

C8=C9 E: O7 and C10 on opposite sides

SMILES: C=C(C#CC)CO/C=C/C(C)(C)C